Bond dissociation enthalpies of C#CC=CSC(C=C)C1CCC1 (computed, gas phase, 298.15 K, ±0.5 kcal/mol):

{"bond": "C-C", "radicals_formed": "[C]#C + [CH]=CSC(C=C)C1CCC1", "bond_dissociation_enthalpy_kcal_per_mol": 139.3}
{"bond": "C-H", "radicals_formed": "[C]#CC=CSC(C=C)C1CCC1 + [H]", "bond_dissociation_enthalpy_kcal_per_mol": 125.6}
{"bond": "C-H", "radicals_formed": "[CH]=CC(SC=CC#C)C1CCC1 + [H]", "bond_dissociation_enthalpy_kcal_per_mol": 111.4}
{"bond": "C-H", "radicals_formed": "C#CC=CSC([C]=C)C1CCC1 + [H]", "bond_dissociation_enthalpy_kcal_per_mol": 109.3}
{"bond": "C-H", "radicals_formed": "C#CC=[C]SC(C=C)C1CCC1 + [H]", "bond_dissociation_enthalpy_kcal_per_mol": 106.2}
{"bond": "C-H", "radicals_formed": "C#C[C]=CSC(C=C)C1CCC1 + [H]", "bond_dissociation_enthalpy_kcal_per_mol": 102.1}
{"bond": "C-H", "radicals_formed": "C#CC=CSC(C=C)C1C[CH]C1 + [H]", "bond_dissociation_enthalpy_kcal_per_mol": 100.8}
{"bond": "C-H", "radicals_formed": "C#CC=CSC(C=C)C1[CH]CC1 + [H]", "bond_dissociation_enthalpy_kcal_per_mol": 100.4}
{"bond": "C-H", "radicals_formed": "C#CC=CSC(C=C)[C]1CCC1 + [H]", "bond_dissociation_enthalpy_kcal_per_mol": 99.1}
{"bond": "C-C", "radicals_formed": "C#CC=CS[CH]C1CCC1 + [CH]=C", "bond_dissociation_enthalpy_kcal_per_mol": 94.7}
{"bond": "C-S", "radicals_formed": "[CH]=CC#C + C=CC([S])C1CCC1", "bond_dissociation_enthalpy_kcal_per_mol": 90.3}
{"bond": "C-H", "radicals_formed": "C#CC=CS[C](C=C)C1CCC1 + [H]", "bond_dissociation_enthalpy_kcal_per_mol": 83.3}
{"bond": "C-C", "radicals_formed": "C#CC=CS[CH]C=C + [CH]1CCC1", "bond_dissociation_enthalpy_kcal_per_mol": 74.1}
{"bond": "C-S", "radicals_formed": "C#CC=C[S] + C=C[CH]C1CCC1", "bond_dissociation_enthalpy_kcal_per_mol": 53.6}